# Computed molecules in contact (isolated molecules, best geometry found, against the relaxed molecules far apart, ±0.004 eV)

| pair | binding energy (eV) |
| --- | --- |
| O=C=NC[SiH3] with CO (methanol) | 0.270 |
| CC(O)(O)CF with c1cc[nH]c1 (pyrrole) | 0.316 |
| N/C=C/[SiH3] with CN(C)C (trimethylamine) | 0.293 |
| C=CC(=C)CN with CNC(C)=O (N-methylacetamide) | 0.354 |
| C#CNC(N)=S with C#C (acetylene) | 0.211 |
| CCC/C=N/O with CC(N)=O (acetamide) | 0.273 |
| N#CC[C@@H](N)O with CC(N)=O (acetamide) | 0.518 |
| CO[C@@H](O)CBr with O=c1cc[nH]c(=O)[nH]1 (uracil) | 0.413 |

16
O=C=NC[SiH3] and CO, binding energy 0.270 eV
O -2.058 1.124 -1.246
C -1.766 0.513 -0.285
N -1.600 -0.087 0.741
C -0.478 -0.776 1.352
Si -0.142 -2.409 0.473
H 0.410 -0.145 1.306
H -0.721 -0.948 2.399
H 0.031 -2.148 -0.967
H 1.079 -3.019 1.034
H -1.285 -3.318 0.672
C 1.207 2.158 -0.726
O 1.006 0.783 -1.021
H 1.731 2.203 0.225
H 1.821 2.647 -1.483
H 0.260 2.691 -0.635
H 0.505 0.731 -1.838

23
CC(O)(O)CF and c1cc[nH]c1, binding energy 0.316 eV
C 0.708 -0.755 -1.619
C -0.614 -1.201 -1.034
O -1.508 -0.133 -0.874
O -0.341 -1.825 0.208
C -1.308 -2.195 -1.946
F -2.352 -2.791 -1.253
H 1.401 -1.590 -1.678
H 1.142 0.020 -0.988
H 0.550 -0.340 -2.612
H -1.079 0.543 -0.338
H -1.157 -2.264 0.475
H -1.722 -1.687 -2.814
H -0.617 -2.981 -2.244
C 0.110 2.758 1.790
C 1.509 2.588 1.610
C 1.748 1.237 1.529
N 0.554 0.586 1.660
C -0.453 1.503 1.813
H -0.421 3.686 1.904
H 2.252 3.364 1.552
H 2.664 0.691 1.388
H 0.407 -0.402 1.523
H -1.473 1.188 1.950

24
N/C=C/[SiH3] and CN(C)C, binding energy 0.293 eV
N -1.040 -1.437 0.948
C -1.677 -0.368 1.521
C -1.165 0.871 1.678
Si -2.082 2.189 2.556
H -1.615 -2.207 0.662
H -0.241 -1.240 0.350
H -2.666 -0.594 1.906
H -0.162 1.048 1.298
H -2.299 3.387 1.714
H -3.403 1.658 2.960
H -1.376 2.659 3.770
C 0.164 -0.037 -2.022
N 1.105 -0.621 -1.079
C 2.076 0.376 -0.658
C 1.783 -1.757 -1.679
H 0.668 0.346 -2.921
H -0.373 0.781 -1.545
H -0.560 -0.791 -2.328
H 1.562 1.224 -0.209
H 2.748 -0.055 0.082
H 2.676 0.744 -1.503
H 2.349 -1.470 -2.578
H 2.474 -2.193 -0.961
H 1.053 -2.514 -1.962